Isomers, computed (isolated molecules, 298.15 K, machine-learned potential, ±0.008 eV):

C4H3NO3

isomer	relative enthalpy (eV)
N#C[C@H]1O[C@H]1C(=O)O	0.051
N#C[C@H]1O[C@@H]1C(=O)O	0.000

C14H18O2

isomer	relative enthalpy (eV)
CC(C)(C)[C@H](C=O)/C=C/Oc1ccccc1	0.052
CC(C)(C)[C@H](C=O)/C=C\Oc1ccccc1	0.000

C7H14OS

isomer	relative enthalpy (eV)
COC[C@H]1CC[C@H]1SC	0.030
COC[C@H]1CC[C@@H]1SC	0.000